# Conformers (calculated, isolated molecules, atoms numbered as in the SMILES, hydrogens last, ±0.4 kJ/mol)

## CS(=O)(=O)/C=C/[C@H](C=O)c1ccc(Cl)cc1

conformer	shape	ΔE (kJ/mol)
1	C1-S2-C5-C6 110°; C5-C6-C7-C8 132°; C6-C7-C8-O9 -10°; C6-C7-C10-C11 74°	0.00
2	C1-S2-C5-C6 -106°; C5-C6-C7-C8 -115°; C6-C7-C8-O9 -3°; C6-C7-C10-C11 -111°	2.77
3	C1-S2-C5-C6 -112°; C5-C6-C7-C8 -124°; C6-C7-C8-O9 -4°; C6-C7-C10-C11 -112°	2.86
4	C1-S2-C5-C6 110°; C5-C6-C7-C8 -131°; C6-C7-C8-O9 -13°; C6-C7-C10-C11 69°	5.28
5	C1-S2-C5-C6 -117°; C5-C6-C7-C8 -9°; C6-C7-C8-O9 -18°; C6-C7-C10-C11 59°	5.50

## CS(=O)(=O)/C=C\[C@H](C=O)c1ccc(Cl)cc1

conformer	shape	ΔE (kJ/mol)
1	C1-S2-C5-C6 -93°; C5-C6-C7-C8 -167°; C6-C7-C8-O9 -8°; C6-C7-C10-C11 55°	0.00
2	C1-S2-C5-C6 -94°; C5-C6-C7-C8 -162°; C6-C7-C8-O9 -8°; C6-C7-C10-C11 59°	0.23
3	C1-S2-C5-C6 109°; C5-C6-C7-C8 -135°; C6-C7-C8-O9 2°; C6-C7-C10-C11 -99°	2.35

## CC(C)(C)c1nc(C(F)(F)F)cs1

conformer	shape	ΔE (kJ/mol)
1	C1-C2-C5-N6 -1°; N6-C7-C8-F9 -180°	0.00
2	C1-C2-C5-N6 0°; N6-C7-C8-F9 1°	7.94

## CN(C)CNC(=O)CP(=O)(O)O

conformer	shape	ΔE (kJ/mol)
1	C1-N2-C4-N5 63°; N2-C4-N5-C6 -95°; C4-N5-C6-O7 -8°; N5-C6-C8-P9 -125°; C6-C8-P9-O10 70°; hydrogen bond O11-H···O7 1.81 Å	0.00
2	C1-N2-C4-N5 -71°; N2-C4-N5-C6 110°; C4-N5-C6-O7 8°; N5-C6-C8-P9 131°; C6-C8-P9-O10 180°; hydrogen bond O12-H···O7 1.79 Å	1.95
3	C1-N2-C4-N5 -64°; N2-C4-N5-C6 99°; C4-N5-C6-O7 0°; N5-C6-C8-P9 -134°; C6-C8-P9-O10 -178°; hydrogen bond O11-H···O7 1.78 Å	2.64
4	C1-N2-C4-N5 165°; N2-C4-N5-C6 110°; C4-N5-C6-O7 3°; N5-C6-C8-P9 -135°; C6-C8-P9-O10 -177°; hydrogen bond O12-H···O7 1.78 Å	4.58
5	C1-N2-C4-N5 -64°; N2-C4-N5-C6 -70°; C4-N5-C6-O7 -180°; N5-C6-C8-P9 139°; C6-C8-P9-O10 177°; hydrogen bond O12-H···O7 1.77 Å	12.08

## CC(=O)N([C@H](C)[C@@H]1CCNCOCC1)[C@@H]1C[C@H](S)[C@H]1C(F)F

conformer	shape	ΔE (kJ/mol)
1	C1-C2-N4-C5 -11°; C2-N4-C5-C6 -106°; N4-C5-C7-C8 -57°; C2-N4-C15-C16 57°; C16-C17-S18-H46 178°	0.00
2	C1-C2-N4-C5 1°; C2-N4-C5-C6 -115°; N4-C5-C7-C8 -55°; C2-N4-C15-C16 54°; C16-C17-S18-H46 176°	8.49
3	C1-C2-N4-C5 180°; C2-N4-C5-C6 69°; N4-C5-C7-C8 -31°; C2-N4-C15-C16 -126°; C16-C17-S18-H46 -170°	10.15
4	C1-C2-N4-C5 -2°; C2-N4-C5-C6 -112°; N4-C5-C7-C8 78°; C2-N4-C15-C16 55°; C16-C17-S18-H46 83°	10.98
5	C1-C2-N4-C5 -175°; C2-N4-C5-C6 44°; N4-C5-C7-C8 -160°; C2-N4-C15-C16 -113°; C16-C17-S18-H46 84°	14.62

## CC(=O)N([C@H](C)[C@@H]1CCNCOCC1)[C@@H]1C[C@H](S)[C@@H]1C(F)F

conformer	shape	ΔE (kJ/mol)
1	C1-C2-N4-C5 -2°; C2-N4-C5-C6 -109°; N4-C5-C7-C8 -63°; C2-N4-C15-C16 48°; C16-C17-S18-H46 -177°	0.00
2	C1-C2-N4-C5 -8°; C2-N4-C5-C6 -95°; N4-C5-C7-C8 -44°; C2-N4-C15-C16 45°; C16-C17-S18-H46 62°	15.69
3	C1-C2-N4-C5 -179°; C2-N4-C5-C6 75°; N4-C5-C7-C8 -32°; C2-N4-C15-C16 -157°; C16-C17-S18-H46 164°	16.00
4	C1-C2-N4-C5 0°; C2-N4-C5-C6 -116°; N4-C5-C7-C8 72°; C2-N4-C15-C16 48°; C16-C17-S18-H46 -177°	18.86
5	C1-C2-N4-C5 -169°; C2-N4-C5-C6 -108°; N4-C5-C7-C8 -52°; C2-N4-C15-C16 173°; C16-C17-S18-H46 106°	24.72